Computed electron affinities of radicals (isolated molecules, 298.15 K, machine-learned potential, ±0.02 eV)

radical: anion, electron affinity (eV)
[O]B(O)c1ccsc1: [O-]B(O)c1ccsc1, 3.348